# Bond dissociation enthalpy by substituent (computed, isolated molecules, 298.15 K, ±0.6 kcal/mol)

substituent: molecule, product, bond dissociation enthalpy (kcal/mol)
methylsulfonyl: CS(=O)(=O)C1=CC1c1ccccc1, CS(=O)(=O)C1=C[C]1c1ccccc1 + [H], 87.1
4-cyanophenyl: N#Cc1ccc(C2=CC2c2ccccc2)cc1, N#Cc1ccc(C2=C[C]2c2ccccc2)cc1 + [H], 87.5
cyano: N#CC1=CC1c1ccccc1, N#CC1=C[C]1c1ccccc1 + [H], 89.0
hydroxy: OC1=CC1c1ccccc1, OC1=C[C]1c1ccccc1 + [H], 89.7
4-chlorophenyl: Clc1ccc(C2=CC2c2ccccc2)cc1, Clc1ccc(C2=C[C]2c2ccccc2)cc1 + [H], 90.5
hydroxymethyl: OCC1=CC1c1ccccc1, OCC1=C[C]1c1ccccc1 + [H], 92.7
trifluoromethyl: FC(F)(F)C1=CC1c1ccccc1, FC(F)(F)C1=C[C]1c1ccccc1 + [H], 92.8
benzyl: C1=C(Cc2ccccc2)C1c1ccccc1, C1=C(Cc2ccccc2)[C]1c1ccccc1 + [H], 93.1